## Effects of one substituent (calculated, isolated molecules, 298.15 K, ±2 kJ/mol)

### Bond dissociation enthalpy

substituent	molecule	product	bond dissociation enthalpy (kJ/mol)
benzyl	N#Cc1ccc(Cc2ccccc2)cc1	N#Cc1[c]cc(Cc2ccccc2)cc1 + [H]	478
ethyl	CCc1ccc(C#N)cc1	CCc1c[c]c(C#N)cc1 + [H]	478
isopropenyl	C=C(C)c1ccc(C#N)cc1	C=C(C)c1c[c]c(C#N)cc1 + [H]	478
acetamido	CC(=O)Nc1ccc(C#N)cc1	CC(=O)Nc1c[c]c(C#N)cc1 + [H]	479
2-hydroxyethyl	N#Cc1ccc(CCO)cc1	N#Cc1[c]cc(CCO)cc1 + [H]	479
mercapto	N#Cc1ccc(S)cc1	N#Cc1[c]cc(S)cc1 + [H]	479
methylsulfinyl	CS(=O)c1ccc(C#N)cc1	CS(=O)c1c[c]c(C#N)cc1 + [H]	479
H	N#Cc1ccccc1	N#Cc1[c]cccc1 + [H]	479
propynyl	CC#Cc1ccc(C#N)cc1	CC#Cc1c[c]c(C#N)cc1 + [H]	479
fluoromethyl	N#Cc1ccc(CF)cc1	N#Cc1[c]cc(CF)cc1 + [H]	479
formyl	N#Cc1ccc(C=O)cc1	N#Cc1[c]cc(C=O)cc1 + [H]	480
carbamoyl	N#Cc1ccc(C(N)=O)cc1	N#Cc1[c]cc(C(N)=O)cc1 + [H]	480
chloro	N#Cc1ccc(Cl)cc1	N#Cc1[c]cc(Cl)cc1 + [H]	480
cyanomethyl	N#CCc1ccc(C#N)cc1	N#CCc1c[c]c(C#N)cc1 + [H]	481
carboxy	N#Cc1ccc(C(=O)O)cc1	N#Cc1[c]cc(C(=O)O)cc1 + [H]	481
nitro	N#Cc1ccc([N+](=O)[O-])cc1	N#Cc1[c]cc([N+](=O)[O-])cc1 + [H]	483

substituent	molecule	product	bond dissociation enthalpy (kJ/mol)
dimethylamino	CN(C)C1C=CCC=C1	CN(C)C1C=[C]CC=C1 + [H]	455
amino	NC1C=CCC=C1	NC1C=[C]CC=C1 + [H]	457
methoxy	COC1C=CCC=C1	COC1C=[C]CC=C1 + [H]	458
cyclobutyl	C1=CC(C2CCC2)C=CC1	[C]1=CC(C2CCC2)C=CC1 + [H]	458
allyl	C=CCC1C=CCC=C1	C=CCC1C=[C]CC=C1 + [H]	459
4-methoxyphenyl	COc1ccc(C2C=CCC=C2)cc1	COc1ccc(C2C=[C]CC=C2)cc1 + [H]	459
ethyl	CCC1C=CCC=C1	CCC1C=[C]CC=C1 + [H]	459
benzyl	C1=CC(Cc2ccccc2)C=CC1	[C]1=CC(Cc2ccccc2)C=CC1 + [H]	459
methyl	CC1C=CCC=C1	CC1C=[C]CC=C1 + [H]	459
2-oxopropyl	CC(=O)CC1C=CCC=C1	CC(=O)CC1C=[C]CC=C1 + [H]	459
phenyl	C1=CC(c2ccccc2)C=CC1	[C]1=CC(c2ccccc2)C=CC1 + [H]	459
propynyl	CC#CC1C=CCC=C1	CC#CC1C=[C]CC=C1 + [H]	459
methoxymethyl	COCC1C=CCC=C1	COCC1C=[C]CC=C1 + [H]	459
dimethylphosphino	CP(C)C1C=CCC=C1	CP(C)C1C=[C]CC=C1 + [H]	459
2-furyl	C1=CC(c2ccco2)C=CC1	[C]1=CC(c2ccco2)C=CC1 + [H]	459
4-fluorophenyl	Fc1ccc(C2C=CCC=C2)cc1	Fc1ccc(C2C=[C]CC=C2)cc1 + [H]	459
propargyl	C#CCC1C=CCC=C1	C#CCC1C=[C]CC=C1 + [H]	459
oxiranyl	C1=CC(C2CO2)C=CC1	[C]1=CC(C2CO2)C=CC1 + [H]	459
4-chlorophenyl	Clc1ccc(C2C=CCC=C2)cc1	Clc1ccc(C2C=[C]CC=C2)cc1 + [H]	459
acetyl	CC(=O)C1C=CCC=C1	CC(=O)C1C=[C]CC=C1 + [H]	459
ethynyl	C#CC1C=CCC=C1	C#CC1C=[C]CC=C1 + [H]	460
4-pyridyl	C1=CC(c2ccncc2)C=CC1	[C]1=CC(c2ccncc2)C=CC1 + [H]	460
4-(trifluoromethyl)phenyl	FC(F)(F)c1ccc(C2C=CCC=C2)cc1	FC(F)(F)c1ccc(C2C=[C]CC=C2)cc1 + [H]	460
methoxycarbonyl	COC(=O)C1C=CCC=C1	COC(=O)C1C=[C]CC=C1 + [H]	460
4-cyanophenyl	N#Cc1ccc(C2C=CCC=C2)cc1	N#Cc1ccc(C2C=[C]CC=C2)cc1 + [H]	460
4-nitrophenyl	O=[N+]([O-])c1ccc(C2C=CCC=C2)cc1	O=[N+]([O-])c1ccc(C2C=[C]CC=C2)cc1 + [H]	460
trimethylsilyl	C[Si](C)(C)C1C=CCC=C1	C[Si](C)(C)C1C=[C]CC=C1 + [H]	460
mercapto	SC1C=CCC=C1	SC1C=[C]CC=C1 + [H]	460
cyanomethyl	N#CCC1C=CCC=C1	N#CCC1C=[C]CC=C1 + [H]	460
silyl	[SiH3]C1C=CCC=C1	[SiH3]C1C=[C]CC=C1 + [H]	460
hydroxymethyl	OCC1C=CCC=C1	OCC1C=[C]CC=C1 + [H]	460
difluoromethyl	FC(F)C1C=CCC=C1	FC(F)C1C=[C]CC=C1 + [H]	461
fluoro	FC1C=CCC=C1	FC1C=[C]CC=C1 + [H]	461
acetoxy	CC(=O)OC1C=CCC=C1	CC(=O)OC1C=[C]CC=C1 + [H]	461
cyano	N#CC1C=CCC=C1	N#CC1C=[C]CC=C1 + [H]	461
carboxy	O=C(O)C1C=CCC=C1	O=C(O)C1C=[C]CC=C1 + [H]	461
chloro	ClC1C=CCC=C1	ClC1C=[C]CC=C1 + [H]	461
methylsulfonyl	CS(=O)(=O)C1C=CCC=C1	CS(=O)(=O)C1C=[C]CC=C1 + [H]	462
bromo	BrC1C=CCC=C1	BrC1C=[C]CC=C1 + [H]	462
nitro	O=[N+]([O-])C1C=CCC=C1	O=[N+]([O-])C1C=[C]CC=C1 + [H]	463

### Hydration of the carbonyl group with O

substituent	molecule	product	reaction enthalpy (kJ/mol)
vinyl	C=CCC(=O)CP(=O)(OC)OC	C=CCC(O)(O)CP(=O)(OC)OC	-40
benzyl	COP(=O)(CC(=O)CCc1ccccc1)OC	COP(=O)(CC(O)(O)CCc1ccccc1)OC	-36
cyclopropyl	COP(=O)(CC(=O)CC1CC1)OC	COP(=O)(CC(O)(O)CC1CC1)OC	-35
methylthio	COP(=O)(CC(=O)CSC)OC	COP(=O)(CC(O)(O)CSC)OC	-35
mercapto	COP(=O)(CC(=O)CS)OC	COP(=O)(CC(O)(O)CS)OC	-34
H	COP(=O)(CC(C)=O)OC	COP(=O)(CC(C)(O)O)OC	-27
acetamido	COP(=O)(CC(=O)CNC(C)=O)OC	COP(=O)(CC(O)(O)CNC(C)=O)OC	-25
tert-butyl	COP(=O)(CC(=O)CC(C)(C)C)OC	COP(=O)(CC(O)(O)CC(C)(C)C)OC	-22